Enthalpies of homolysis of COCC(=N)N(C)C (calculated, isolated molecules, 298.15 K, ±0.5 kcal/mol)

bond,radicals formed,enthalpy of homolysis (kcal/mol)
C-N,C[N]C(=N)COC + methyl radical ([CH3]),77.9
C-O,methoxy radical (C[O]) + [CH2]C(=N)N(C)C,79.0
C-O,methyl radical ([CH3]) + CN(C)C(=N)C[O],83.8
C-C,[CH2]OC + CN(C)[C]=N,84.0
C-H,CO[CH]C(=N)N(C)C + hydrogen atom ([H]),88.6
C-N,COC[C]=N + C[N]C,89.1
C-H,[CH2]N(C)C(=N)COC + hydrogen atom ([H]),90.6
N-H,COCC(=[N])N(C)C + hydrogen atom ([H]),95.2
C-H,[CH2]OCC(=N)N(C)C + hydrogen atom ([H]),96.8